Conformers (calculated, isolated molecules, atoms numbered as in the SMILES, hydrogens last, ±0.1 kcal/mol)

CS(=O)(=O)/C=C\c1cccc(CN)c1:

| conformer | shape | relative energy (kcal/mol) |
| --- | --- | --- |
| 1 | C1-S2-C5-C6 -49°; C5-C6-C7-C8 136°; C10-C11-C12-N13 -113°; C11-C12-N13-H25 -179° | 0.00 |
| 2 | C1-S2-C5-C6 -51°; C5-C6-C7-C8 147°; C10-C11-C12-N13 43°; C11-C12-N13-H25 -175° | 0.16 |
| 3 | C1-S2-C5-C6 -50°; C5-C6-C7-C8 -38°; C10-C11-C12-N13 -146°; C11-C12-N13-H25 -174° | 0.34 |
| 4 | C1-S2-C5-C6 -49°; C5-C6-C7-C8 133°; C10-C11-C12-N13 -69°; C11-C12-N13-H25 -66° | 0.48 |
| 5 | C1-S2-C5-C6 -50°; C5-C6-C7-C8 129°; C10-C11-C12-N13 -176°; C11-C12-N13-H25 -179° | 0.51 |

CS(=O)(=O)/C=C\c1cccc(CO)c1:

| conformer | shape | relative energy (kcal/mol) |
| --- | --- | --- |
| 1 | C1-S2-C5-C6 -50°; C5-C6-C7-C8 129°; C10-C11-C12-O13 -107°; C11-C12-O13-H25 -59° | 0.00 |
| 2 | C1-S2-C5-C6 50°; C5-C6-C7-C8 -141°; C10-C11-C12-O13 17°; C11-C12-O13-H25 -178° | 0.89 |
| 3 | C1-S2-C5-C6 -51°; C5-C6-C7-C8 144°; C10-C11-C12-O13 -4°; C11-C12-O13-H25 179° | 0.89 |
| 4 | C1-S2-C5-C6 51°; C5-C6-C7-C8 36°; C10-C11-C12-O13 -143°; C11-C12-O13-H25 61° | 0.89 |

CS(=O)(=O)/C=C/c1cccc([SiH3])c1:

| conformer | shape | relative energy (kcal/mol) |
| --- | --- | --- |
| 1 | C1-S2-C5-C6 113°; C5-C6-C7-C8 -7° | 0.00 |
| 2 | C1-S2-C5-C6 -113°; C5-C6-C7-C8 6° | 0.01 |
| 3 | C1-S2-C5-C6 111°; C5-C6-C7-C8 -4° | 0.01 |
| 4 | C1-S2-C5-C6 -114°; C5-C6-C7-C8 172° | 0.05 |
| 5 | C1-S2-C5-C6 -112°; C5-C6-C7-C8 -171° | 0.10 |

CS(=O)(=O)/C=C/c1ccccc1:

| conformer | shape | relative energy (kcal/mol) |
| --- | --- | --- |
| 1 | C1-S2-C5-C6 -114°; C5-C6-C7-C8 7° | 0.00 |
| 2 | C1-S2-C5-C6 115°; C5-C6-C7-C8 -170° | 0.08 |

CS(=O)(=O)c1cccc(/C=C/C(F)(F)F)c1:

| conformer | shape | relative energy (kcal/mol) |
| --- | --- | --- |
| 1 | C1-S2-C5-C6 -90°; C8-C9-C10-C11 -168°; C10-C11-C12-F13 123° | 0.00 |
| 2 | C1-S2-C5-C6 -89°; C8-C9-C10-C11 13°; C10-C11-C12-F13 122° | 0.16 |
| 3 | C1-S2-C5-C6 -90°; C8-C9-C10-C11 -1°; C10-C11-C12-F13 0° | 0.17 |
| 4 | C1-S2-C5-C6 -92°; C8-C9-C10-C11 17°; C10-C11-C12-F13 -118° | 0.19 |
| 5 | C1-S2-C5-C6 -87°; C8-C9-C10-C11 -11°; C10-C11-C12-F13 -122° | 0.22 |

CS(=O)(=O)c1cccc(/C=C/C=O)c1:

| conformer | shape | relative energy (kcal/mol) |
| --- | --- | --- |
| 1 | C1-S2-C5-C6 -89°; C8-C9-C10-C11 5°; C10-C11-C12-O13 -180° | 0.00 |
| 2 | C1-S2-C5-C6 92°; C8-C9-C10-C11 -179°; C10-C11-C12-O13 -179° | 0.13 |
| 3 | C1-S2-C5-C6 84°; C8-C9-C10-C11 172°; C10-C11-C12-O13 -1° | 1.63 |